Isomers (calculated, gas phase, 298.15 K, machine-learned potential, ±0.9 kJ/mol):

C6H9N3O2

isomer: relative enthalpy (kJ/mol)
- N#CCCC(=O)O/N=C/CN: 0
- N#CCCC(=O)O/N=C\CN: 10

C5H9NO4S

- COC(=O)C[C@@H](N=O)[S@@](C)=O: 0
- COC(=O)C[C@@H](N=O)[S@](C)=O: 3

C7H13ClO2

- COC[C@@H](Cl)CC[C@@H]1CO1: 0
- COC[C@@H](Cl)CC[C@H]1CO1: 2

C9H17F

- CC(C)[C@@H]1CCC[C@H](F)C1: 0
- CC(C)[C@@H]1CCC[C@@H](F)C1: 1

C11H11NO3

- CC(=O)/C(C)=C/c1ccc([N+](=O)[O-])cc1: 0
- CC(=O)/C(C)=C\c1ccc([N+](=O)[O-])cc1: 10

C11H13FO2S

- F[C@@H]1CO[C@](S)(OCc2ccccc2)C1: 1
- F[C@@H]1CO[C@@](S)(OCc2ccccc2)C1: 0